Acidities, computed (gas phase, 298.15 K, ±1.9 kJ/mol)

OCn1nccn1

ion formed,atom,deprotonation enthalpy (kJ/mol)
[O-]Cn1nccn1,O,1500

N#Cc1ccc(F)[nH]1

ion formed,atom,deprotonation enthalpy (kJ/mol)
N#Cc1ccc(F)[n-]1,N,1373